# Geometry and vibrations, calculated (isolated molecules, Å, at the energy minimum)

## CS[C@H]1NC(=O)[C@H]1C(C)C, C7H13NOS

Frequencies (harmonic, cm-1): 57, 65, 82, 128, 156, 174, 211, 226, 250, 292, 311, 368, 397, 424, 465, 554, 686, 712, 745, 792, 876, 920, 936, 948, 976, 984, 991, 992, 1063, 1138, 1168, 1188, 1200, 1219, 1275, 1289, 1311, 1355, 1357, 1368, 1401, 1406, 1425, 1479, 1489, 1496, 1499, 1511, 1521, 1850, 3026, 3029, 3034, 3041, 3062, 3076, 3100, 3106, 3120, 3126, 3137, 3147, 3611
Zero-point energy: 122.0 kcal/mol
Entropy at 298.15 K (vibrations below 60 cm^-1 counted as 60): 448.9 J/(mol K)
Rotational constants (GHz): 1.547, 0.902, 0.626

23
C7H13NOS
H 1.6921 -0.7605 -0.1635
C 0.6106 -0.6291 -0.0844
C -0.0263 -1.8444 0.6174
H -1.5512 0.9875 3.3945
C 0.2354 -1.3185 -2.4466
H 1.2979 -1.5299 -2.5832
C -1.1959 1.8224 2.7938
H -1.9218 2.6291 2.8567
C 0.2482 0.1401 1.2260
N -0.1538 -1.1443 1.7935
H 0.6148 1.8924 -1.1879
H -0.7213 -1.3499 2.5998
H -0.2395 2.1754 3.1746
S -1.0595 1.3698 1.0549
H -0.2514 -2.2359 -2.1240
H -0.1729 -1.0216 -3.4122
H 1.7893 0.9053 -2.0680
C 0.0473 -0.1977 -1.4289
O -0.3213 -2.9676 0.3106
C 0.7238 1.0824 -1.9075
H -1.0244 -0.0124 -1.3123
H 1.0861 0.5976 1.7504
H 0.2935 1.4097 -2.8537

## CS[C@H]1NC(=O)[C@@H]1C(C)C, C7H13NOS

Frequencies (harmonic, cm-1): 50, 74, 77, 121, 157, 179, 224, 230, 242, 265, 333, 349, 411, 434, 453, 543, 682, 699, 741, 825, 880, 926, 937, 962, 968, 977, 987, 1009, 1075, 1137, 1148, 1182, 1204, 1216, 1253, 1286, 1326, 1355, 1358, 1374, 1397, 1408, 1426, 1478, 1493, 1494, 1498, 1511, 1519, 1846, 3010, 3029, 3031, 3051, 3064, 3082, 3101, 3106, 3113, 3130, 3141, 3151, 3615
Zero-point energy: 122.0 kcal/mol
Entropy at 298.15 K (vibrations below 60 cm^-1 counted as 60): 448.7 J/(mol K)
Rotational constants (GHz): 1.500, 0.862, 0.644

23
C7H13NOS
H 0.8152 -0.0931 -0.6906
C -0.1790 -0.9385 1.1091
H -2.2184 -0.8195 -0.8741
H -1.4211 2.8039 -1.5451
H -1.2386 -1.0020 1.3616
H 2.1585 -1.9094 -0.6504
O 1.4236 1.9158 1.4896
H -1.2584 -0.2382 -2.2320
C 0.1359 0.2084 0.1077
H -2.7319 0.6136 -1.7690
C -0.5719 2.2260 -1.1815
H -1.6796 1.2790 0.3854
H 2.4888 -3.3816 0.2737
C 0.8692 0.8674 1.2889
N 0.6128 -0.2125 2.0956
C -1.0496 0.9732 -0.4571
H 0.0412 1.9534 -2.0429
C 2.0452 -2.3904 0.3178
S 0.3135 -2.6292 0.7484
H 0.7348 -0.3501 3.0857
C -1.8654 0.0781 -1.3820
H 2.5491 -1.8100 1.0869
H 0.0261 2.8559 -0.5257

## C[C@H]1N[C@H](N(C)c2ncn[nH]2)C[C@H]1S(N)(=O)=O, C8H16N6O2S

Frequencies (harmonic, cm-1): 31, 41, 65, 81, 108, 141, 172, 201, 208, 219, 241, 248, 274, 280, 283, 322, 363, 408, 421, 466, 496, 498, 533, 576, 585, 614, 629, 676, 713, 714, 754, 775, 825, 874, 888, 899, 908, 926, 974, 993, 1025, 1039, 1062, 1079, 1086, 1098, 1101, 1150, 1160, 1164, 1177, 1196, 1208, 1218, 1240, 1268, 1290, 1299, 1310, 1323, 1354, 1372, 1396, 1402, 1419, 1429, 1430, 1460, 1482, 1490, 1496, 1499, 1513, 1517, 1541, 1593, 1613, 3006, 3012, 3050, 3052, 3086, 3099, 3100, 3128, 3134, 3142, 3159, 3268, 3537, 3549, 3646, 3650
Zero-point energy: 170.9 kcal/mol
Entropy at 298.15 K (vibrations below 60 cm^-1 counted as 60): 535.0 J/(mol K)
Rotational constants (GHz): 0.939, 0.265, 0.234

33
C8H16N6O2S
C -0.7842 0.7540 0.0405
N -0.3053 -0.5543 -3.5883
H 1.9626 -0.4699 2.8057
H 1.8947 0.5883 -0.0555
H -1.8007 1.0616 0.2720
N 1.9529 -0.6806 -3.4042
N -0.8765 -1.3254 -1.3732
S -0.3996 1.1032 2.7387
C -0.6264 -0.7807 -0.0376
H -2.4218 -1.7796 -2.6922
C 0.9196 -0.4053 -4.1707
H 3.1848 -0.7009 1.5478
H 2.8759 0.9103 2.2091
N 1.3463 -1.0485 -2.2435
H 1.8445 -1.3651 -1.4300
H 1.0454 -0.0768 -5.1871
H -2.8818 -1.6651 -0.9820
H 0.6643 -1.6614 1.2604
N -1.7164 2.0875 2.6947
N 0.7269 -1.0653 0.4466
C 2.4120 -0.0287 1.9170
H -2.5645 1.5766 2.8921
H -2.5936 -0.1943 -1.9445
C 0.0097 -0.9671 -2.3710
O -0.8709 -0.2339 2.9509
H 0.5604 2.2333 0.9603
H -0.5131 1.1946 -0.9215
O 0.5555 1.7027 3.6155
C -2.2736 -1.2260 -1.7709
H -1.5912 2.8851 3.3012
C 0.2381 1.1997 1.0795
H -1.3558 -1.2616 0.6120
C 1.3819 0.1937 0.8283